Geometry and vibrations (computed, isolated molecules, Å, at the energy minimum):

C=C[C@H](O/C=C\C1CCC1)C(C)=O, C11H16O2

Vibrational wavenumbers, cm⁻¹: 18, 33, 50, 62, 99, 103, 139, 166, 208, 213, 250, 283, 314, 367, 462, 502, 542, 562, 581, 645, 667, 706, 764, 780, 823, 880, 892, 928, 937, 939, 952, 954, 961, 1004, 1015, 1024, 1050, 1056, 1068, 1100, 1179, 1180, 1192, 1240, 1255, 1256, 1265, 1271, 1275, 1281, 1288, 1317, 1336, 1360, 1394, 1445, 1450, 1469, 1478, 1481, 1491, 1515, 1690, 1717, 1777, 3024, 3045, 3061, 3064, 3071, 3100, 3114, 3117, 3121, 3134, 3149, 3161, 3167, 3175, 3182, 3257
Zero-point energy: 649.8 kJ/mol
Entropy at 298.15 K (vibrations below 60 cm^-1 counted as 60): 500.8 J/(mol K)
Rotational constants (GHz): 1.446, 0.400, 0.359

29
C=C[C@H](O/C=C\C1CCC1)C(C)=O C11H16O2
C -1.55 3.30 0.48
C -2.51 2.41 0.25
C -2.32 0.93 0.29
O -0.99 0.63 0.65
C -0.79 -0.67 1.02
C 0.39 -1.27 0.87
C 1.59 -0.66 0.24
C 2.84 -0.66 1.18
C 3.30 -1.97 0.51
C 2.37 -1.65 -0.68
C -2.67 0.38 -1.10
C -1.54 0.20 -2.07
O -3.83 0.15 -1.37
H -1.75 4.36 0.43
H -0.55 2.98 0.73
H -3.52 2.73 0.01
H -3.02 0.48 0.99
H -1.64 -1.16 1.48
H 0.47 -2.29 1.25
H 1.33 0.30 -0.20
H 2.65 -0.67 2.25
H 3.50 0.17 0.94
H 4.36 -2.08 0.30
H 2.96 -2.84 1.06
H 1.80 -2.46 -1.12
H 2.90 -1.11 -1.47
H -0.90 -0.62 -1.74
H -1.94 -0.02 -3.06
H -0.93 1.10 -2.10

CS(=O)(=O)c1nccc(C(N)=O)n1, C6H7N3O3S

Vibrational wavenumbers, cm⁻¹: 18, 60, 110, 111, 155, 212, 223, 270, 276, 332, 344, 349, 383, 437, 486, 528, 541, 554, 618, 648, 715, 770, 773, 814, 868, 899, 977, 979, 1010, 1019, 1098, 1106, 1176, 1204, 1216, 1277, 1357, 1381, 1385, 1403, 1453, 1458, 1483, 1593, 1608, 1632, 1776, 3070, 3175, 3196, 3196, 3236, 3592, 3737
Zero-point energy: 372.6 kJ/mol
Entropy at 298.15 K (vibrations below 60 cm^-1 counted as 60): 456.9 J/(mol K)
Rotational constants (GHz): 1.469, 0.461, 0.377

20
CS(=O)(=O)c1nccc(C(N)=O)n1 C6H7N3O3S
C -2.79 1.93 -0.45
S -1.52 1.57 0.70
O -2.10 0.93 1.85
O -0.70 2.73 0.86
C -0.52 0.33 -0.14
N -0.89 -0.05 -1.35
C -0.10 -0.97 -1.92
C 1.01 -1.49 -1.29
C 1.28 -1.01 -0.01
C 2.48 -1.52 0.75
N 2.63 -0.96 1.96
O 3.20 -2.37 0.26
N 0.51 -0.09 0.57
H -3.38 1.04 -0.64
H -2.36 2.32 -1.37
H -3.40 2.69 0.04
H -0.39 -1.29 -2.92
H 1.65 -2.23 -1.73
H 3.40 -1.26 2.54
H 1.97 -0.28 2.28

C[Si](C)(C)[C@H]1CCC[C@@](Cl)([C@@H](N)Nc2ccccc2)N1, C15H26ClN3Si

Vibrational wavenumbers, cm⁻¹: 24, 28, 43, 57, 70, 91, 128, 136, 148, 155, 157, 162, 173, 184, 198, 205, 213, 252, 254, 262, 270, 307, 314, 329, 357, 394, 419, 423, 471, 487, 504, 538, 566, 593, 624, 626, 677, 678, 699, 700, 705, 716, 736, 747, 765, 773, 788, 824, 843, 859, 862, 870, 885, 892, 897, 908, 909, 960, 976, 981, 997, 1013, 1040, 1050, 1070, 1103, 1108, 1115, 1150, 1150, 1172, 1186, 1202, 1212, 1228, 1273, 1275, 1287, 1289, 1295, 1296, 1310, 1337, 1354, 1358, 1371, 1382, 1385, 1395, 1412, 1458, 1460, 1461, 1469, 1471, 1475, 1478, 1480, 1489, 1501, 1508, 1523, 1538, 1634, 1654, 1656, 2936, 3022, 3022, 3024, 3027, 3028, 3044, 3061, 3078, 3092, 3101, 3108, 3109, 3111, 3112, 3114, 3116, 3174, 3182, 3192, 3198, 3211, 3505, 3519, 3538, 3594
Zero-point energy: 1035.4 kJ/mol
Entropy at 298.15 K (vibrations below 60 cm^-1 counted as 60): 652.9 J/(mol K)
Rotational constants (GHz): 0.479, 0.153, 0.136

46
C[Si](C)(C)[C@H]1CCC[C@@](Cl)([C@@H](N)Nc2ccccc2)N1 C15H26ClN3Si
C -0.70 3.15 -1.23
Si 0.60 3.25 0.11
C -0.23 3.49 1.77
C 1.79 4.64 -0.24
C 1.57 1.62 0.12
C 2.57 1.52 1.27
C 3.26 0.17 1.27
C 2.23 -0.95 1.32
C 1.17 -0.80 0.23
Cl 2.07 -1.21 -1.41
C 0.05 -1.84 0.33
N -0.61 -1.66 1.61
N -0.85 -1.67 -0.80
C -1.82 -2.65 -1.06
C -1.99 -3.79 -0.27
C -3.00 -4.71 -0.57
C -3.83 -4.52 -1.66
C -3.65 -3.39 -2.46
C -2.67 -2.46 -2.16
N 0.63 0.50 0.20
H -0.24 2.95 -2.21
H -1.43 2.36 -1.04
H -1.24 4.09 -1.31
H 0.49 3.61 2.57
H -0.87 2.63 2.01
H -0.87 4.38 1.76
H 2.54 4.73 0.55
H 2.30 4.50 -1.19
H 1.26 5.60 -0.29
H 2.14 1.56 -0.82
H 3.30 2.33 1.18
H 2.04 1.66 2.22
H 3.87 0.07 0.37
H 3.93 0.08 2.12
H 2.70 -1.93 1.21
H 1.69 -0.93 2.27
H 0.52 -2.83 0.33
H -1.39 -2.29 1.70
H -0.98 -0.71 1.65
H -0.32 -1.47 -1.64
H -1.33 -4.00 0.56
H -3.11 -5.59 0.05
H -4.61 -5.23 -1.89
H -4.29 -3.22 -3.32
H -2.54 -1.58 -2.76
H -0.13 0.55 -0.46